**Geometry, calculated (gas phase, Å, at the energy minimum)**

37
C14H20O3
H -0.5779 0.0163 -0.9290
C -3.2945 -0.4145 2.1950
H -3.1014 0.2582 3.0321
C 1.8762 -0.2741 -1.6355
H 2.9484 -0.9447 1.5043
C 4.0874 -1.2618 -1.6831
H 4.9221 -1.7548 0.2358
H -0.8139 -0.8575 3.2501
H -2.8780 -2.5003 0.5678
C 0.0703 3.7373 -1.8858
H -1.0617 1.1866 1.8407
H -0.2504 4.0473 -2.8733
H 1.0372 0.1347 -2.1786
H -2.9531 -1.0852 -0.4855
C -0.3657 2.3250 -1.6401
H -1.4298 -1.9569 -0.2689
H -0.1272 -1.7418 1.8892
O 0.8413 0.0306 0.5618
H 2.9872 -0.6577 -3.4206
C 2.9769 -0.8933 0.4252
C -1.0577 -1.4721 2.3822
C -2.3323 -1.6152 0.2392
C -2.0031 -0.7283 1.4393
O -0.9768 1.6372 -2.4187
H -0.3593 4.3883 -1.1277
C 2.9894 -0.7290 -2.3421
C -1.4161 0.6166 0.9787
C 4.0744 -1.3416 -0.2923
H -3.7357 -1.3292 2.5922
C -0.2965 0.5645 -0.0331
H 1.1531 3.8016 -1.8011
H -4.0270 0.0596 1.5399
H -1.5368 -2.3852 2.7389
C 1.8772 -0.3638 -0.2473
H 4.9438 -1.6095 -2.2420
O 0.0241 1.9154 -0.4167
H -2.2141 1.1976 0.5092
SMILES: CC(=O)O[C@H](CC(C)(C)C)Oc1ccccc1